Reaction enthalpies from bond strengths, calculated (gas phase, 298.15 K, bond dissociation enthalpies in kcal/mol, from a machine-learned potential, ±0.6 kcal/mol):

CN(C)COc1cccc([N+](=O)[O-])c1 + CCl → COc1cccc([N+](=O)[O-])c1 + CN(C)CCl: ΔH -0.3 kcal/mol
  broken: O-C in CN(C)COc1cccc([N+](=O)[O-])c1 66.4, C-Cl in CCl 83.6
  formed: O-C in COc1cccc([N+](=O)[O-])c1 68.4, C-Cl in CN(C)CCl 81.9